Conformers of COC(=O)[C@@]1(SC)CC[C@H]2[C@@H](CCNC[C@H]2OC(F)(F)F)C1 (computed, gas phase, atoms numbered as in the SMILES, hydrogens last, from a machine-learned potential, ±0.4 kJ/mol)

conformer: shape | energy above the lowest (kJ/mol)
1: C1-O2-C3-O4 -4°; O2-C3-C5-S6 -90°; C3-C5-S6-C7 -72°; C15-C16-O17-C18 -104°; C16-O17-C18-F19 177°; C3 on C5 equatorial; S6 on C5 axial; C16 on C10 equatorial; C12 on C11 equatorial | 0.0
2: C1-O2-C3-O4 3°; O2-C3-C5-S6 89°; C3-C5-S6-C7 70°; C15-C16-O17-C18 -105°; C16-O17-C18-F19 177°; C3 on C5 equatorial; S6 on C5 axial; C16 on C10 equatorial; C12 on C11 equatorial | 0.6
3: C1-O2-C3-O4 4°; O2-C3-C5-S6 89°; C3-C5-S6-C7 71°; C15-C16-O17-C18 -94°; C16-O17-C18-F19 55°; C3 on C5 equatorial; S6 on C5 axial; C16 on C10 equatorial; C12 on C11 equatorial | 7.4
4: C1-O2-C3-O4 3°; O2-C3-C5-S6 90°; C3-C5-S6-C7 70°; C15-C16-O17-C18 -97°; C16-O17-C18-F19 -65°; C3 on C5 equatorial; S6 on C5 axial; C16 on C10 equatorial; C12 on C11 equatorial | 7.6
5: C1-O2-C3-O4 -2°; O2-C3-C5-S6 -78°; C3-C5-S6-C7 82°; C15-C16-O17-C18 -102°; C16-O17-C18-F19 57°; C3 on C5 equatorial; S6 on C5 axial; C16 on C10 equatorial; C12 on C11 equatorial | 8.7